Bond strengths (computed, gas phase, 298.15 K, some bonds left out, ±0.02 eV)

**COB(O)N(C[Si](C)(C)CB(O)O)C1(C(F)(F)F)CS1**

| bond | radicals formed | bond dissociation enthalpy (eV) |
| --- | --- | --- |
| B-O | COB(O)N(C[Si](C)(C)C[B]O)C1(C(F)(F)F)CS1 + [OH] | 6.483 |
| B-O | CO[B]N(C[Si](C)(C)CB(O)O)C1(C(F)(F)F)CS1 + [OH] | 6.322 |
| B-O | C[O] + C[Si](C)(CB(O)O)CN([B]O)C1(C(F)(F)F)CS1 | 5.941 |
| C-F | COB(O)N(C[Si](C)(C)CB(O)O)C1([C](F)F)CS1 + [F] | 5.486 |
| O-H | COB(O)N(C[Si](C)(C)CB([O])O)C1(C(F)(F)F)CS1 + [H] | 4.980 |
| O-H | COB([O])N(C[Si](C)(C)CB(O)O)C1(C(F)(F)F)CS1 + [H] | 4.857 |
| B-N | CO[B]O + C[Si](C)(C[N]C1(C(F)(F)F)CS1)CB(O)O | 4.715 |
| C-B | [CH2][Si](C)(C)CN(B(O)OC)C1(C(F)(F)F)CS1 + O[B]O | 4.653 |
| C-H | [CH2][Si](C)(CB(O)O)CN(B(O)OC)C1(C(F)(F)F)CS1 + [H] | 4.391 |
| C-H | COB(O)N(C[Si](C)(C)CB(O)O)C1(C(F)(F)F)[CH]S1 + [H] | 4.382 |
| C-H | COB(O)N(C[Si](C)(C)[CH]B(O)O)C1(C(F)(F)F)CS1 + [H] | 4.297 |
| C-H | [CH2]OB(O)N(C[Si](C)(C)CB(O)O)C1(C(F)(F)F)CS1 + [H] | 4.253 |
| C-C | COB(O)N(C[Si](C)(C)CB(O)O)[C]1CS1 + F[C](F)F | 4.165 |
| C-O | [CH3] + C[Si](C)(CB(O)O)CN(B([O])O)C1(C(F)(F)F)CS1 | 4.137 |
| C-Si | COB(O)N(C[Si](C)C)C1(C(F)(F)F)CS1 + [CH2]B(O)O | 4.061 |
| C-Si | COB(O)N(C[Si](C)CB(O)O)C1(C(F)(F)F)CS1 + [CH3] | 4.023 |
| C-H | COB(O)N([CH][Si](C)(C)CB(O)O)C1(C(F)(F)F)CS1 + [H] | 3.834 |
| C-Si | [CH2]N(B(O)OC)C1(C(F)(F)F)CS1 + C[Si](C)CB(O)O | 3.636 |
| C-N | COB(O)[N]C1(C(F)(F)F)CS1 + [CH2][Si](C)(C)CB(O)O | 3.580 |

**CSc1cccc(C=CCF)c1**

| bond | radicals formed | bond dissociation enthalpy (eV) |
| --- | --- | --- |
| C-C | CSc1c[c]ccc1 + [CH]=CCF | 5.068 |
| C-H | CSc1cc[c]c(C=CCF)c1 + [H] | 4.897 |
| C-H | CSc1[c]c(C=CCF)ccc1 + [H] | 4.882 |
| C-H | CSc1[c]ccc(C=CCF)c1 + [H] | 4.881 |
| C-H | CSc1c[c]cc(C=CCF)c1 + [H] | 4.877 |
| C-H | CSc1cccc(C=[C]CF)c1 + [H] | 4.771 |
| C-H | CSc1cccc([C]=CCF)c1 + [H] | 4.515 |
| C-C | [CH]=Cc1cccc(SC)c1 + [CH2]F | 4.422 |
| C-H | [CH2]Sc1cccc(C=CCF)c1 + [H] | 4.077 |
| C-F | [CH2]C=Cc1cccc(SC)c1 + [F] | 4.015 |
| C-S | C[S] + FCC=Cc1c[c]ccc1 | 3.746 |
| C-H | CSc1cccc(C=C[CH]F)c1 + [H] | 3.497 |
| C-S | [CH3] + FCC=Cc1cccc([S])c1 | 2.931 |

**N#CC(C#N)CCC(=O)O**

| bond | radicals formed | bond dissociation enthalpy (eV) |
| --- | --- | --- |
| O-H | N#CC(C#N)CCC([O])=O + [H] | 4.864 |
| C-O | N#CC(C#N)CC[C]=O + [OH] | 4.812 |
| C-C | [C]#N + N#C[CH]CCC(=O)O | 4.591 |
| C-H | N#CC(C#N)[CH]CC(=O)O + [H] | 4.434 |
| C-H | N#CC(C#N)C[CH]C(=O)O + [H] | 4.169 |
| C-C | [CH2]CC(C#N)C#N + O=[C]O | 4.082 |
| C-C | [CH2]C(C#N)C#N + [CH2]C(=O)O | 3.916 |
| C-H | N#C[C](C#N)CCC(=O)O + [H] | 3.758 |
| C-C | N#C[CH]C#N + [CH2]CC(=O)O | 3.419 |

**CC(=O)OCNS(=O)(=O)CC1CC1**

| bond | radicals formed | bond dissociation enthalpy (eV) |
| --- | --- | --- |
| C-H | CC(=O)OCNS(=O)(=O)CC1[CH]C1 + [H] | 4.745 |
| C-H | CC(=O)OCNS(=O)(=O)C[C]1CC1 + [H] | 4.679 |
| N-H | CC(=O)OC[N]S(=O)(=O)CC1CC1 + [H] | 4.579 |
| C-C | [CH2]S(=O)(=O)NCOC(C)=O + [CH]1CC1 | 4.381 |
| C-O | C[C]=O + [O]CNS(=O)(=O)CC1CC1 | 4.341 |
| C-H | CC(=O)O[CH]NS(=O)(=O)CC1CC1 + [H] | 4.302 |
| C-H | [CH2]C(=O)OCNS(=O)(=O)CC1CC1 + [H] | 4.278 |
| C-H | CC(=O)OCNS(=O)(=O)[CH]C1CC1 + [H] | 4.259 |
| C-C | [CH3] + O=[C]OCNS(=O)(=O)CC1CC1 | 4.163 |
| C-N | [CH2]OC(C)=O + [NH]S(=O)(=O)CC1CC1 | 3.985 |
| C-O | CC([O])=O + [CH2]NS(=O)(=O)CC1CC1 | 3.839 |
| N-S | CC(=O)OC[NH] + O=[S](=O)CC1CC1 | 3.319 |
| C-S | CC(=O)OCN[S](=O)=O + [CH2]C1CC1 | 3.142 |

**CC1CCC(CCO)(CCCc2ccccc2)N1**

| bond | radicals formed | bond dissociation enthalpy (eV) |
| --- | --- | --- |
| C-H | CC1CCC(CCO)(CCCc2cc[c]cc2)N1 + [H] | 4.898 |
| C-H | CC1CCC(CCO)(CCCc2c[c]ccc2)N1 + [H] | 4.877 |
| C-H | CC1CCC(CCO)(CCCc2[c]cccc2)N1 + [H] | 4.876 |
| O-H | CC1CCC(CC[O])(CCCc2ccccc2)N1 + [H] | 4.647 |
| C-C | [CH2]CCC1(CCO)CCC(C)N1 + [c]1ccccc1 | 4.475 |
| C-H | [CH2]C1CCC(CCO)(CCCc2ccccc2)N1 + [H] | 4.435 |
| C-H | CC1CCC([CH]CO)(CCCc2ccccc2)N1 + [H] | 4.334 |
| C-H | CC1CCC(C[CH]Cc2ccccc2)(CCO)N1 + [H] | 4.259 |
| C-H | CC1C[CH]C(CCO)(CCCc2ccccc2)N1 + [H] | 4.216 |
| C-H | CC1[CH]CC(CCO)(CCCc2ccccc2)N1 + [H] | 4.203 |
| C-O | [CH2]CC1(CCCc2ccccc2)CCC(C)N1 + [OH] | 4.200 |
| C-H | CC1CCC([CH]CCc2ccccc2)(CCO)N1 + [H] | 4.184 |
| C-H | CC1CCC(C[CH]O)(CCCc2ccccc2)N1 + [H] | 4.065 |
| N-H | CC1CCC(CCO)(CCCc2ccccc2)[N]1 + [H] | 4.025 |
| C-H | C[C]1CCC(CCO)(CCCc2ccccc2)N1 + [H] | 4.014 |
| C-C | [CH2]C1(CCCc2ccccc2)CCC(C)N1 + [CH2]O | 3.892 |
| C-C | [CH2]C1(CCO)CCC(C)N1 + [CH2]Cc1ccccc1 | 3.864 |
| C-H | CC1CCC(CCO)(CC[CH]c2ccccc2)N1 + [H] | 3.799 |
| C-C | [CH3] + OCCC1(CCCc2ccccc2)CC[CH]N1 | 3.656 |
| C-C | CC1CC[C](CCCc2ccccc2)N1 + [CH2]CO | 3.604 |
| C-C | CC1CC[C](CCO)N1 + [CH2]CCc1ccccc1 | 3.508 |
| C-C | [CH2]CC1(CCO)CCC(C)N1 + [CH2]c1ccccc1 | 3.365 |

**CC(C)(C)c1ccc(C(=O)O)[nH]1**

| bond | radicals formed | bond dissociation enthalpy (eV) |
| --- | --- | --- |
| C-H | CC(C)(C)c1c[c]c(C(=O)O)[nH]1 + [H] | 5.206 |
| C-H | CC(C)(C)c1[c]cc(C(=O)O)[nH]1 + [H] | 5.167 |
| C-C | CC(C)(C)c1cc[c][nH]1 + O=[C]O | 5.132 |
| O-H | CC(C)(C)c1ccc(C([O])=O)[nH]1 + [H] | 4.809 |
| C-O | CC(C)(C)c1ccc([C]=O)[nH]1 + [OH] | 4.753 |
| C-C | C[C](C)C + O=C(O)c1cc[c][nH]1 | 4.692 |
| C-H | [CH2]C(C)(C)c1ccc(C(=O)O)[nH]1 + [H] | 4.442 |
| N-H | CC(C)(C)C1=CC=C(C(=O)O)[N]1 + [H] | 4.135 |
| C-C | [CH3] + C[C](C)c1ccc(C(=O)O)[nH]1 | 3.197 |

**O=C(S)C1CO1**

| bond | radicals formed | bond dissociation enthalpy (eV) |
| --- | --- | --- |
| C-H | O=C(S)C1[CH]O1 + [H] | 4.551 |
| C-H | O=C(S)[C]1CO1 + [H] | 4.375 |
| S-H | O=C([S])C1CO1 + [H] | 3.847 |
| C-C | O=[C]S + [CH]1CO1 | 3.737 |
| C-S | O=[C]C1CO1 + [SH] | 3.313 |

**CCc1cscc1F**

| bond | radicals formed | bond dissociation enthalpy (eV) |
| --- | --- | --- |
| C-F | CCc1[c]csc1 + [F] | 5.454 |
| C-H | CCc1cs[c]c1F + [H] | 5.202 |
| C-H | CCc1[c]scc1F + [H] | 5.108 |
| C-C | [CH2]C + Fc1[c]csc1 | 4.651 |
| C-H | [CH2]Cc1cscc1F + [H] | 4.429 |
| C-H | C[CH]c1cscc1F + [H] | 3.804 |
| C-C | [CH3] + [CH2]c1cscc1F | 3.392 |